**Bonds broken and formed, computed (gas phase, 298.15 K, bond dissociation enthalpies in kJ/mol, machine-learned potential, ±3 kJ/mol)**

CC(=O)CC(=O)C(=O)c1ccc(C#N)cc1 + Cl -> CCl + N#Cc1ccc(C(=O)C(=O)CC=O)cc1
Broken: C-C in CC(=O)CC(=O)C(=O)c1ccc(C#N)cc1 363, Cl-H in Cl 431
Formed: C-Cl in CCl 350, C-H in N#Cc1ccc(C(=O)C(=O)CC=O)cc1 378
ΔH = 794 - 728 = 66 kJ/mol

O=C(O)c1ncc(Cc2ccccc2)cn1 + Br -> O=C(O)c1ncc(Br)cn1 + Cc1ccccc1
Broken: C-C in O=C(O)c1ncc(Cc2ccccc2)cn1 393, Br-H in Br 365
Formed: C-Br in O=C(O)c1ncc(Br)cn1 344, C-H in Cc1ccccc1 375
ΔH = 758 - 719 = 39 kJ/mol

OCCCO[SiH3] + CCl -> C + OC(Cl)CCO[SiH3]
Broken: H-C in OCCCO[SiH3] 392, C-Cl in CCl 350
Formed: H-C in C 438, C-Cl in OC(Cl)CCO[SiH3] 351
ΔH = 742 - 789 = -47 kJ/mol